## Effects of one substituent, computed (isolated molecules, 298.15 K, ±0.5 kcal/mol)

### Deprotonation enthalpy

substituent: molecule; product; deprotonation enthalpy (kcal/mol)
- bromo: Brc1cc(-c2ccccc2)[nH]n1; Brc1cc(-c2ccccc2)[n-]n1; 337.1
- chloro: Clc1cc(-c2ccccc2)[nH]n1; Clc1cc(-c2ccccc2)[n-]n1; 338.0
- tert-butyl: CC(C)(C)c1cc(-c2ccccc2)[nH]n1; CC(C)(C)c1cc(-c2ccccc2)[n-]n1; 345.2
- dimethylamino: CN(C)c1cc(-c2ccccc2)[nH]n1; CN(C)c1cc(-c2ccccc2)[n-]n1; 347.0
- ethynyl: C#Cc1cc(-c2ccccc2)[nH]n1; C#Cc1cc(-c2ccccc2)[n-]n1; 338.7
- aminomethyl: NCc1cc(-c2ccccc2)[nH]n1; NCc1cc(-c2ccccc2)[n-]n1; 343.4
- cyclopropyl: c1ccc(-c2cc(C3CC3)n[nH]2)cc1; c1ccc(-c2cc(C3CC3)n[n-]2)cc1; 345.8
- acetyl: CC(=O)c1cc(-c2ccccc2)[nH]n1; CC(=O)c1cc(-c2ccccc2)[n-]n1; 335.2
- vinyl: C=Cc1cc(-c2ccccc2)[nH]n1; C=Cc1cc(-c2ccccc2)[n-]n1; 342.4
- carboxy: O=C(O)c1cc(-c2ccccc2)[nH]n1; O=C(O)c1cc(-c2ccccc2)[n-]n1; 328.1
- carbamoyl: NC(=O)c1cc(-c2ccccc2)[nH]n1; NC(=O)c1cc(-c2ccccc2)[n-]n1; 335.3
- acetamido: CC(=O)Nc1cc(-c2ccccc2)[nH]n1; CC(=O)Nc1cc(-c2ccccc2)[n-]n1; 339.2

- cyclopropyl: NCNC(=O)c1cccc(C2CC2)c1; NC[N-]C(=O)c1cccc(C2CC2)c1; 350.4
- trifluoromethyl: NCNC(=O)c1cccc(C(F)(F)F)c1; NC[N-]C(=O)c1cccc(C(F)(F)F)c1; 343.6
- H: NCNC(=O)c1ccccc1; NC[N-]C(=O)c1ccccc1; 350.0
- methylsulfonyl: CS(=O)(=O)c1cccc(C(=O)NCN)c1; CS(=O)(=O)c1cccc(C(=O)[N-]CN)c1; 341.7
- hydroxymethyl: NCNC(=O)c1cccc(CO)c1; NC[N-]C(=O)c1cccc(CO)c1; 347.4
- nitro: NCNC(=O)c1cccc([N+](=O)[O-])c1; NC[N-]C(=O)c1cccc([N+](=O)[O-])c1; 340.9
- bromo: NCNC(=O)c1cccc(Br)c1; NC[N-]C(=O)c1cccc(Br)c1; 345.1
- methyl: Cc1cccc(C(=O)NCN)c1; Cc1cccc(C(=O)[N-]CN)c1; 350.7
- carbamoyl: NCNC(=O)c1cccc(C(N)=O)c1; NC[N-]C(=O)c1cccc(C(N)=O)c1; 344.2
- tert-butyl: CC(C)(C)c1cccc(C(=O)NCN)c1; CC(C)(C)c1cccc(C(=O)[N-]CN)c1; 350.3
- aminomethyl: NCNC(=O)c1cccc(CN)c1; NC[N-]C(=O)c1cccc(CN)c1; 350.1
- mercapto: NCNC(=O)c1cccc(S)c1; NC[N-]C(=O)c1cccc(S)c1; 347.0

### Proton affinity

substituent: molecule; product; proton affinity (kcal/mol)
- methyl: COC(=O)c1cc(C)[nH]n1; COC(=O)c1cc(C)[nH][nH+]1; 218.3
- phenyl: COC(=O)c1cc(-c2ccccc2)[nH]n1; COC(=O)c1cc(-c2ccccc2)[nH][nH+]1; 219.9
- mercapto: COC(=O)c1cc(S)[nH]n1; COC(=O)c1cc(S)[nH][nH+]1; 214.0
- acetamido: COC(=O)c1cc(NC(C)=O)[nH]n1; COC(=O)c1cc(NC(C)=O)[nH][nH+]1; 223.2
- hydroxy: COC(=O)c1cc(O)[nH]n1; COC(=O)c1cc(O)[nH][nH+]1; 217.0
- hydroxymethyl: COC(=O)c1cc(CO)[nH]n1; COC(=O)c1cc(CO)[nH][nH+]1; 220.3
- trifluoromethyl: COC(=O)c1cc(C(F)(F)F)[nH]n1; COC(=O)c1cc(C(F)(F)F)[nH][nH+]1; 204.9
- H: COC(=O)c1cc[nH]n1; COC(=O)c1cc[nH][nH+]1; 213.5
- acetoxy: COC(=O)c1cc(OC(C)=O)[nH]n1; COC(=O)c1cc(OC(C)=O)[nH][nH+]1; 219.4
- methylsulfonyl: COC(=O)c1cc(S(C)(=O)=O)[nH]n1; COC(=O)c1cc(S(C)(=O)=O)[nH][nH+]1; 206.6
- carbamoyl: COC(=O)c1cc(C(N)=O)[nH]n1; COC(=O)c1cc(C(N)=O)[nH][nH+]1; 211.8
- nitro: COC(=O)c1cc([N+](=O)[O-])[nH]n1; COC(=O)c1cc([N+](=O)[O-])[nH][nH+]1; 199.2